Bond lengths and angles (computed, isolated molecules, atoms numbered as in the SMILES, hydrogens last)

Cn1ncc(F)c1/C(F)=N/O

bond: length (Å)
C1-N2: 1.449
N2:N3: 1.335
N3:C4: 1.334
C4:C5: 1.392
C5-F6: 1.326
C5:C7: 1.385
C7-C8: 1.447
C8-F9: 1.325
C8=N10: 1.272
N10-O11: 1.392
C7:N2: 1.362

angle: value (degrees)
C1-N2-N3: 118.9
C1-N2-C7: 128.8
N3-N2-C7: 112.3
N2-N3-C4: 106.3
N3-C4-C5: 109.8
C4-C5-F6: 126.7
C4-C5-C7: 106.6
F6-C5-C7: 126.7
C5-C7-C8: 129.2
C5-C7-N2: 105.0
C8-C7-N2: 125.8
C7-C8-F9: 113.9
C7-C8-N10: 123.6
F9-C8-N10: 122.5

Cn1ncc(F)c1/C(F)=N\O

bond: length (Å)
C1-N2: 1.449
N2:N3: 1.333
N3:C4: 1.335
C4:C5: 1.393
C5-F6: 1.323
C5:C7: 1.383
C7-C8: 1.451
C8-F9: 1.337
C8=N10: 1.268
N10-O11: 1.391
C7:N2: 1.363

angle: value (degrees)
C1-N2-N3: 119.4
C1-N2-C7: 128.0
N3-N2-C7: 112.5
N2-N3-C4: 106.1
N3-C4-C5: 109.9
C4-C5-F6: 126.6
C4-C5-C7: 106.5
F6-C5-C7: 126.8
C5-C7-C8: 131.8
C5-C7-N2: 105.0
C8-C7-N2: 123.3
C7-C8-F9: 114.7
C7-C8-N10: 130.1
F9-C8-N10: 115.1

C#CC[P@](C)c1nnc(C(=O)O)c(CO)n1

bond: length (Å)
C1#C2: 1.206
C2-C3: 1.454
C3-P4: 1.858
P4-C5: 1.827
P4-C6: 1.832
C6:N7: 1.337
N7:N8: 1.323
N8:C9: 1.325
C9-C10: 1.500
C10=O11: 1.201
C10-O12: 1.331
C9:C13: 1.407
C13-C14: 1.504
C14-O15: 1.401
C13:N16: 1.323
N16:C6: 1.343

angle: value (degrees)
C1-C2-C3: 176.8
C2-C3-P4: 113.9
C3-P4-C5: 101.7
C3-P4-C6: 97.5
C5-P4-C6: 99.8
P4-C6-N7: 115.5
P4-C6-N16: 119.3
N7-C6-N16: 125.2
C6-N7-N8: 117.4
N7-N8-C9: 120.4
N8-C9-C10: 115.1
N8-C9-C13: 121.2
C10-C9-C13: 123.7
C9-C10-O11: 122.5

CCc1c[nH]c(NC[C@H]2CC[C@@H]3NCC[C@H]3CN2)n1

bond: length (Å)
C1-C2: 1.526
C2-C3: 1.490
C3:C4: 1.359
C4:N5: 1.392
N5:C6: 1.357
C6-N7: 1.379
N7-C8: 1.458
C8-C9: 1.530
C9-C10: 1.533
C10-C11: 1.527
C11-C12: 1.517
C12-N13: 1.467
N13-C14: 1.464
C14-C15: 1.541
C15-C16: 1.544
C16-C17: 1.521
C17-N18: 1.458
C6:N19: 1.311
N19:C3: 1.391
N18-C9: 1.461
C16-C12: 1.542

angle: value (degrees)
C1-C2-C3: 112.3
C2-C3-C4: 129.2
C2-C3-N19: 120.7
C4-C3-N19: 110.1
C3-C4-N5: 105.6
C4-N5-C6: 106.8
N5-C6-N7: 121.6
N5-C6-N19: 112.0
N7-C6-N19: 126.4
C6-N7-C8: 118.3
N7-C8-C9: 115.7
C8-C9-C10: 110.3
C8-C9-N18: 110.3
C10-C9-N18: 110.2

CCc1c[nH]c(NC[C@H]2CC[C@@H]3NCC[C@@H]3CN2)n1

bond: length (Å)
C1-C2: 1.521
C2-C3: 1.491
C3:C4: 1.364
C4:N5: 1.388
N5:C6: 1.355
C6-N7: 1.390
N7-C8: 1.462
C8-C9: 1.528
C9-C10: 1.522
C10-C11: 1.527
C11-C12: 1.517
C12-N13: 1.469
N13-C14: 1.462
C14-C15: 1.528
C15-C16: 1.539
C16-C17: 1.520
C17-N18: 1.463
C6:N19: 1.310
N19:C3: 1.388
N18-C9: 1.460
C16-C12: 1.563

angle: value (degrees)
C1-C2-C3: 113.2
C2-C3-C4: 129.0
C2-C3-N19: 120.8
C4-C3-N19: 110.1
C3-C4-N5: 105.7
C4-N5-C6: 106.4
N5-C6-N7: 121.9
N5-C6-N19: 112.8
N7-C6-N19: 125.3
C6-N7-C8: 117.4
N7-C8-C9: 113.2
C8-C9-C10: 108.8
C8-C9-N18: 108.2
C10-C9-N18: 113.3

CC[C@H]1C[C@H](NO)[C@H](C#N)N[C@H]1S

bond: length (Å)
C1-C2: 1.523
C2-C3: 1.530
C3-C4: 1.535
C4-C5: 1.521
C5-N6: 1.452
N6-O7: 1.439
C5-C8: 1.541
C8-C9: 1.484
C9#N10: 1.158
C8-N11: 1.454
N11-C12: 1.461
C12-S13: 1.816
C12-C3: 1.531

angle: value (degrees)
C1-C2-C3: 113.4
C2-C3-C4: 113.6
C2-C3-C12: 112.4
C4-C3-C12: 107.6
C3-C4-C5: 112.0
C4-C5-N6: 108.5
C4-C5-C8: 110.1
N6-C5-C8: 114.0
C5-N6-O7: 107.6
C5-C8-C9: 109.4
C5-C8-N11: 108.7
C9-C8-N11: 113.0
C8-C9-N10: 177.3
C8-N11-C12: 112.8